# Computed conformers (gas phase, atoms numbered as in the SMILES, hydrogens last, ±0.4 kJ/mol)

## C1CC[C@@H]2CN[C@@H]3CSCC[C@@H]3[C@H]2CC1

conformer: shape, relative energy (kJ/mol)
1: differs in other angles, 0.00
2: differs in other angles, 5.95
3: differs in other angles, 10.90
4: differs in other angles, 14.74

## C1CC[C@@H]2CN[C@@H]3CSCC[C@H]3[C@@H]2CC1

1: C3 on C4 axial; C8 on C7 equatorial; C11 on C12 equatorial; C14 on C13 equatorial; N6 on C7 equatorial; C13 on C12 equatorial, 0.00
2: C3 on C4 axial; C8 on C7 equatorial; C11 on C12 equatorial; C14 on C13 equatorial; N6 on C7 equatorial; C13 on C12 equatorial, 10.87
3: differs in other angles, 21.64
4: differs in other angles, 25.50
5: differs in other angles, 26.58

## C1CC[C@@H]2CN[C@@H]3CSCC[C@H]3[C@H]2CC1

1: differs in other angles, 0.00
2: differs in other angles, 0.75
3: differs in other angles, 12.42
4: differs in other angles, 13.13
5: differs in other angles, 25.73

## C1CC[C@@H]2CN[C@H]3CSCC[C@@H]3[C@@H]2CC1

1: C3 on C4 equatorial; C8 on C7 equatorial; C11 on C12 equatorial; C14 on C13 axial; N6 on C7 equatorial; C13 on C12 equatorial, 0.00
2: C3 on C4 equatorial; C8 on C7 equatorial; C11 on C12 equatorial; C14 on C13 axial; N6 on C7 equatorial; C13 on C12 equatorial, 8.44
3: differs in other angles, 31.42

## C1CC[C@@H]2CNC[C@@H](C[C@@H]3CCNC3)CC[C@@H]2C1

1: C7-C8-C9-C10 -54°; C8-C9-C10-C11 -61°; C5 on C4 equatorial; C16 on C17 axial, 0.00
2: C7-C8-C9-C10 -172°; C8-C9-C10-C11 171°; C5 on C4 equatorial; C16 on C17 axial, 5.46
3: C7-C8-C9-C10 66°; C8-C9-C10-C11 -86°; C5 on C4 equatorial; C16 on C17 axial, 6.12
4: C7-C8-C9-C10 -58°; C8-C9-C10-C11 -156°; C5 on C4 equatorial; C16 on C17 axial, 7.52
5: C7-C8-C9-C10 -145°; C8-C9-C10-C11 70°; C5 on C4 equatorial; C16 on C17 axial, 10.73

## C1CC[C@@H]2CNC[C@H](C[C@@H]3CCNC3)CC[C@@H]2C1

1: C7-C8-C9-C10 59°; C8-C9-C10-C11 178°, 0.00
2: C7-C8-C9-C10 165°; C8-C9-C10-C11 -170°, 3.79
3: C7-C8-C9-C10 60°; C8-C9-C10-C11 179°; C5 on C4 axial; C16 on C17 equatorial, 4.92
4: C7-C8-C9-C10 172°; C8-C9-C10-C11 -161°, 9.05
5: C7-C8-C9-C10 175°; C8-C9-C10-C11 -61°, 9.87